Calculated positions (Å) and forces (eV/Å, ±0.009), distorted molecules. Atoms in the order of the SMILES, hydrogens last

COCC(=O)/C=C(\O)S:

Energy above the relaxed shape: 8.579 eV

Positions:
C1 -0.243 0.409 2.961
O2 -0.406 0.276 1.612
C3 0.727 0.728 0.905
C4 0.440 0.338 -0.517
O5 1.467 0.860 -1.322
C6 -0.439 -0.472 -1.108
C7 -0.442 -0.919 -2.380
O8 0.595 -0.352 -3.119
S9 -1.692 -2.206 -3.105
H10 0.691 0.301 3.547
H11 -0.496 1.588 3.127
H12 -1.236 0.000 3.538
H13 1.499 0.445 1.199
H14 0.336 2.001 0.917
H15 -1.214 -0.967 -0.177
H16 1.027 0.247 -2.766
H17 -1.150 -1.995 -3.991

Forces:
C1 -4.434 4.018 3.534
O2 1.080 -2.728 0.243
C3 -16.930 7.772 -5.788
C4 8.907 4.506 -3.227
O5 -3.591 -1.253 3.570
C6 -6.282 -4.253 4.306
C7 1.881 1.248 -0.897
O8 -9.966 -12.580 -7.788
S9 -5.203 -0.416 14.317
H10 -0.199 -0.884 -1.050
H11 0.858 -1.978 0.137
H12 2.793 0.248 -1.449
H13 12.445 -3.882 4.770
H14 2.616 -3.054 -0.118
H15 1.963 1.361 -3.309
H16 6.346 9.320 6.837
H17 7.716 2.555 -14.084

C=CCOCc1ccc(OC)cc1:

Energy above the relaxed shape: 0.317 eV

Positions:
C1 1.992 -1.250 2.666
C2 0.889 -0.864 3.307
C3 0.051 0.300 2.877
O4 -1.194 -0.032 2.663
C5 -1.466 -0.924 1.528
C6 -1.059 -0.286 0.227
C7 -0.147 -0.894 -0.620
C8 0.226 -0.309 -1.833
C9 -0.320 0.918 -2.192
O10 -0.026 1.587 -3.337
C11 0.874 0.963 -4.231
C12 -1.234 1.547 -1.342
C13 -1.598 0.948 -0.151
H14 2.325 -0.731 1.775
H15 2.590 -2.079 3.013
H16 0.556 -1.398 4.190
H17 0.009 1.049 3.666
H18 0.487 0.762 1.986
H19 -2.528 -1.167 1.521
H20 -0.905 -1.852 1.671
H21 0.292 -1.843 -0.338
H22 0.935 -0.814 -2.470
H23 1.849 0.806 -3.766
H24 0.980 1.641 -5.071
H25 0.483 0.007 -4.581
H26 -1.647 2.500 -1.641
H27 -2.303 1.442 0.506

Forces:
C1 -0.030 -0.024 0.039
C2 0.504 -0.011 0.055
C3 3.569 0.845 0.381
O4 -5.619 -1.908 -1.460
C5 0.908 0.549 0.516
C6 -0.068 -0.024 0.066
C7 0.054 -0.033 -0.037
C8 -0.032 0.023 0.018
C9 0.019 -0.004 -0.004
O10 -0.016 -0.008 0.005
C11 0.013 0.010 0.005
C12 -0.017 0.015 0.007
C13 -0.026 0.008 0.008
H14 0.006 0.015 0.016
H15 0.012 -0.046 -0.016
H16 -0.028 -0.008 0.000
H17 0.304 0.130 0.093
H18 0.415 0.153 -0.043
H19 0.049 0.318 0.382
H20 -0.041 0.023 -0.016
H21 -0.007 0.011 0.004
H22 0.017 -0.011 -0.007
H23 0.002 0.005 0.001
H24 -0.002 -0.005 0.002
H25 -0.005 -0.014 0.000
H26 0.010 -0.002 0.000
H27 0.011 -0.006 -0.015

COCc1ccc([S@@](C)=O)[nH]1:

Energy above the relaxed shape: 0.238 eV

Positions:
C1 2.157 1.604 1.915
O2 1.528 2.328 0.835
C3 0.101 2.167 0.868
C4 -0.343 0.760 0.630
C5 -1.227 -0.082 1.293
C6 -1.235 -1.332 0.674
C7 -0.415 -1.264 -0.405
S8 0.126 -2.317 -1.664
C9 -1.292 -2.139 -2.755
O10 1.268 -1.651 -2.338
N11 0.127 0.025 -0.439
H12 1.770 2.001 2.886
H13 1.968 0.537 1.888
H14 3.186 1.862 1.800
H15 -0.258 2.811 0.066
H16 -0.327 2.494 1.815
H17 -1.702 0.215 2.208
H18 -1.804 -2.177 0.914
H19 -1.326 -1.064 -3.032
H20 -1.109 -2.762 -3.636
H21 -2.217 -2.419 -2.270
H22 0.862 0.312 -1.073

Forces:
C1 -1.130 1.293 0.189
O2 -0.704 -0.854 0.641
C3 0.465 -0.114 -0.410
C4 -0.049 -1.205 -0.732
C5 0.538 1.403 0.820
C6 -0.204 -0.190 -0.280
C7 1.256 2.412 -0.346
S8 0.008 -1.432 -0.354
C9 0.254 0.952 -0.633
O10 -0.170 0.269 0.084
N11 -0.229 -0.168 0.308
H12 0.336 -0.285 -0.574
H13 0.061 -0.181 -0.242
H14 0.731 -0.208 0.176
H15 -0.057 0.063 0.087
H16 0.069 0.158 0.144
H17 -0.314 -0.155 0.104
H18 -0.643 -0.868 0.496
H19 -0.025 -0.683 0.041
H20 -0.015 0.153 0.197
H21 -0.071 -0.165 0.259
H22 -0.106 -0.192 0.023